**Isomers (computed, isolated molecules, 298.15 K)**

C14H15NO2 (±1.1 kJ/mol)

| isomer | relative enthalpy (kJ/mol) |
| --- | --- |
| C=C(C)[C@H]1C(=O)NC(=O)[C@@H]1Cc1ccccc1 | 0.0 |
| C=C(C)[C@H]1C(=O)NC(=O)[C@H]1Cc1ccccc1 | 11.3 |

C17H28F3NO (±1.3 kJ/mol)

| isomer | relative enthalpy (kJ/mol) |
| --- | --- |
| CN[C@H]1CCCCC[C@H]2C[C@H]3CC[C@@H](OC(F)(F)F)C[C@H]3[C@@H]21 | 0.0 |
| CN[C@H]1CCCCC[C@H]2C[C@H]3CC[C@H](OC(F)(F)F)C[C@@H]3[C@H]21 | 6.9 |
| CN[C@H]1CCCCC[C@H]2C[C@@H]3CC[C@H](OC(F)(F)F)C[C@H]3[C@H]21 | 21.4 |
| CN[C@H]1CCCCC[C@H]2C[C@H]3CC[C@@H](OC(F)(F)F)C[C@H]3[C@H]21 | 32.6 |

C9H8N4O2 (±3 kJ/mol)

| isomer | relative enthalpy (kJ/mol) |
| --- | --- |
| NC(=O)c1ccnc2c(NO)ccnc12 | 0.0 |
| O/N=C/c1ccc(Oc2cn[nH]n2)cc1 | 224.0 |
| Nc1ccc(-c2cc([N+](=O)[O-])n[nH]2)cc1 | 232.2 |

C11H20N3O4PS2 (±1.3 kJ/mol)

| isomer | relative enthalpy (kJ/mol) |
| --- | --- |
| C[C@H]1[C@@H](P(C)C)[C@H](S(C)(=O)=O)[C@H]1S(=O)(=O)Nc1cc[nH]n1 | 0.0 |
| C[C@H]1[C@H](P(C)C)[C@H](S(C)(=O)=O)[C@@H]1S(=O)(=O)Nc1cc[nH]n1 | 3.2 |
| C[C@H]1[C@H](P(C)C)[C@@H](S(C)(=O)=O)[C@H]1S(=O)(=O)Nc1cc[nH]n1 | 6.1 |
| C[C@H]1[C@H](P(C)C)[C@H](S(C)(=O)=O)[C@H]1S(=O)(=O)Nc1cc[nH]n1 | 8.3 |

C11H17F3N4O4S (±1.4 kJ/mol)

| isomer | relative enthalpy (kJ/mol) |
| --- | --- |
| CS[C@H]1N[C@H](OC(F)(F)F)[C@@H](O)[C@H]1COc1n[nH]nc1CCO | 0.0 |
| CS[C@H]1N[C@@H](OC(F)(F)F)[C@H](O)[C@@H]1COc1n[nH]nc1CCO | 5.5 |
| CS[C@H]1N[C@H](OC(F)(F)F)[C@H](O)[C@H]1COc1n[nH]nc1CCO | 6.7 |
| CS[C@H]1N[C@H](OC(F)(F)F)[C@H](O)[C@@H]1COc1n[nH]nc1CCO | 11.3 |

C10H11NO4 (±3 kJ/mol)

| isomer | relative enthalpy (kJ/mol) |
| --- | --- |
| O=C(COc1ccccc1)O/N=C/CO | 0.0 |
| COC(=O)CCc1cccc([N+](=O)[O-])c1 | 3.5 |
| COc1ccc(C/C(O)=C/[N+](=O)[O-])cc1 | 89.1 |

C12H18N4O3S2 (±1.3 kJ/mol)

| isomer | relative enthalpy (kJ/mol) |
| --- | --- |
| O=S(=O)(N[C@H]1CN[C@H]1CCO)[C@H]1CSc2nnccc2C1 | 0.0 |
| O=S(=O)(N[C@H]1CN[C@@H]1CCO)[C@H]1CSc2nnccc2C1 | 2.9 |
| O=S(=O)(N[C@H]1CN[C@@H]1CCO)[C@@H]1CSc2nnccc2C1 | 2.9 |
| O=S(=O)(N[C@H]1CN[C@H]1CCO)[C@@H]1CSc2nnccc2C1 | 6.1 |

C12H19NOS2 (±1.1 kJ/mol)

| isomer | relative enthalpy (kJ/mol) |
| --- | --- |
| CC(C)(CCO)[C@H]1CC[C@@H]1Sc1ccns1 | 0.0 |
| CC(C)(CCO)[C@H]1CC[C@H]1Sc1ccns1 | 16.6 |